# Calculated reaction enthalpies from bond strengths (gas phase, 298.15 K, bond dissociation enthalpies in kJ/mol, from a machine-learned potential, ±2 kJ/mol)

ClC1CCC(C2CC2)C1 + hydrogen sulfide (S) -> SC1CCC(C2CC2)C1 + hydrogen chloride (Cl); broken C-Cl in ClC1CCC(C2CC2)C1 349.6, S-H in hydrogen sulfide (S) 380.5; formed C-S in SC1CCC(C2CC2)C1 300.4, Cl-H in hydrogen chloride (Cl) 431.1; ΔH 730.1 - 731.5 = -1.4 kJ/mol